Vibrations of CN(C)CSCc1ccc(Cl)cc1, C10H14ClNS (computed, gas phase, harmonic)

Frequencies (harmonic, cm-1): 24, 45, 55, 84, 100, 151, 229, 243, 256, 263, 308, 332, 367, 381, 396, 414, 421, 460, 517, 641, 654, 710, 742, 777, 830, 841, 847, 862, 871, 960, 970, 982, 1036, 1052, 1070, 1116, 1118, 1124, 1164, 1181, 1195, 1205, 1231, 1269, 1298, 1306, 1312, 1339, 1352, 1436, 1439, 1460, 1468, 1483, 1493, 1504, 1509, 1520, 1530, 1621, 1645, 2944, 2949, 2955, 3067, 3074, 3084, 3086, 3122, 3127, 3137, 3181, 3183, 3209, 3211
Zero-point energy: 139.4 kcal/mol
Entropy at 298.15 K (vibrations below 60 cm^-1 counted as 60): 490.9 J/(mol K)
Rotational constants (GHz): 1.187, 0.307, 0.264